# Effects of one substituent (computed, isolated molecules, 298.15 K, machine-learned potential, ±2 kJ/mol)

## Bond dissociation enthalpy

{"substituent": "diazomethyl", "molecule": "CNC(=O)CC=[N+]=[N-]", "product": "CN[C]=O + [CH2]C=[N+]=[N-]", "bond_dissociation_enthalpy_kj_per_mol": 285}
{"substituent": "vinyl", "molecule": "C=CCC(=O)NC", "product": "[CH2]C=C + CN[C]=O", "bond_dissociation_enthalpy_kj_per_mol": 303}
{"substituent": "2-furyl", "molecule": "CNC(=O)Cc1ccco1", "product": "CN[C]=O + [CH2]c1ccco1", "bond_dissociation_enthalpy_kj_per_mol": 305}
{"substituent": "4-fluorophenyl", "molecule": "CNC(=O)Cc1ccc(F)cc1", "product": "CN[C]=O + [CH2]c1ccc(F)cc1", "bond_dissociation_enthalpy_kj_per_mol": 318}
{"substituent": "azido", "molecule": "CNC(=O)CN=[N+]=[N-]", "product": "CN[C]=O + [CH2]N=[N+]=[N-]", "bond_dissociation_enthalpy_kj_per_mol": 331}
{"substituent": "formyl", "molecule": "CNC(=O)CC=O", "product": "CN[C]=O + [CH2]C=O", "bond_dissociation_enthalpy_kj_per_mol": 340}
{"substituent": "dimethylphosphino", "molecule": "CNC(=O)CP(C)C", "product": "CN[C]=O + [CH2]P(C)C", "bond_dissociation_enthalpy_kj_per_mol": 351}
{"substituent": "cyclopropyl", "molecule": "CNC(=O)CC1CC1", "product": "CN[C]=O + [CH2]C1CC1", "bond_dissociation_enthalpy_kj_per_mol": 356}
{"substituent": "methoxy", "molecule": "CNC(=O)COC", "product": "CN[C]=O + [CH2]OC", "bond_dissociation_enthalpy_kj_per_mol": 357}
{"substituent": "nitrosooxy", "molecule": "CNC(=O)CON=O", "product": "CN[C]=O + [CH2]ON=O", "bond_dissociation_enthalpy_kj_per_mol": 357}
{"substituent": "nitrooxy", "molecule": "CNC(=O)CO[N+](=O)[O-]", "product": "CN[C]=O + [CH2]O[N+](=O)[O-]", "bond_dissociation_enthalpy_kj_per_mol": 362}
{"substituent": "bromo", "molecule": "CNC(=O)CBr", "product": "CN[C]=O + [CH2]Br", "bond_dissociation_enthalpy_kj_per_mol": 363}
{"substituent": "chloromethyl", "molecule": "CNC(=O)CCCl", "product": "CN[C]=O + [CH2]CCl", "bond_dissociation_enthalpy_kj_per_mol": 366}
{"substituent": "trifluoromethyl", "molecule": "CNC(=O)CC(F)(F)F", "product": "CN[C]=O + [CH2]C(F)(F)F", "bond_dissociation_enthalpy_kj_per_mol": 370}
{"substituent": "fluoromethyl", "molecule": "CNC(=O)CCF", "product": "CN[C]=O + [CH2]CF", "bond_dissociation_enthalpy_kj_per_mol": 370}
{"substituent": "propargyl", "molecule": "C#CCCC(=O)NC", "product": "C#CC[CH2] + CN[C]=O", "bond_dissociation_enthalpy_kj_per_mol": 370}
{"substituent": "benzyl", "molecule": "CNC(=O)CCc1ccccc1", "product": "CN[C]=O + [CH2]Cc1ccccc1", "bond_dissociation_enthalpy_kj_per_mol": 374}
{"substituent": "phosphonooxy", "molecule": "CNC(=O)COP(=O)(O)O", "product": "CN[C]=O + [CH2]OP(=O)(O)O", "bond_dissociation_enthalpy_kj_per_mol": 382}
{"substituent": "methylsulfonyl", "molecule": "CNC(=O)CS(C)(=O)=O", "product": "CN[C]=O + [CH2]S(C)(=O)=O", "bond_dissociation_enthalpy_kj_per_mol": 383}
{"substituent": "phosphono", "molecule": "CNC(=O)CP(=O)(O)O", "product": "CN[C]=O + [CH2]P(=O)(O)O", "bond_dissociation_enthalpy_kj_per_mol": 384}

{"substituent": "2-thienyl", "molecule": "COC(=O)CC(CO)c1cccs1", "product": "COC(=O)C[C](CO)c1cccs1 + [H]", "bond_dissociation_enthalpy_kj_per_mol": 349}
{"substituent": "trimethylsilyl", "molecule": "COC(=O)CC(CO)[Si](C)(C)C", "product": "COC(=O)C[C](CO)[Si](C)(C)C + [H]", "bond_dissociation_enthalpy_kj_per_mol": 396}
{"substituent": "carboxymethyl", "molecule": "COC(=O)CC(CO)CC(=O)O", "product": "COC(=O)C[C](CO)CC(=O)O + [H]", "bond_dissociation_enthalpy_kj_per_mol": 401}
{"substituent": "allyl", "molecule": "C=CCC(CO)CC(=O)OC", "product": "C=CC[C](CO)CC(=O)OC + [H]", "bond_dissociation_enthalpy_kj_per_mol": 405}
{"substituent": "fluoro", "molecule": "COC(=O)CC(F)CO", "product": "COC(=O)C[C](F)CO + [H]", "bond_dissociation_enthalpy_kj_per_mol": 415}
{"substituent": "H", "molecule": "COC(=O)CCCO", "product": "COC(=O)C[CH]CO + [H]", "bond_dissociation_enthalpy_kj_per_mol": 415}

## Condensation of the acid with methylamine with CN

{"substituent": "4-methoxyphenyl", "molecule": "COc1ccc(NCC(=O)O)cc1", "product": "CNC(=O)CNc1ccc(OC)cc1 + O", "reaction_enthalpy_kj_per_mol": -37}
{"substituent": "allyl", "molecule": "C=CCNCC(=O)O", "product": "C=CCNCC(=O)NC + O", "reaction_enthalpy_kj_per_mol": -37}
{"substituent": "4-methylphenyl", "molecule": "Cc1ccc(NCC(=O)O)cc1", "product": "CNC(=O)CNc1ccc(C)cc1 + O", "reaction_enthalpy_kj_per_mol": -36}
{"substituent": "phenoxy", "molecule": "O=C(O)CNOc1ccccc1", "product": "CNC(=O)CNOc1ccccc1 + O", "reaction_enthalpy_kj_per_mol": -36}
{"substituent": "2-furyl", "molecule": "O=C(O)CNc1ccco1", "product": "CNC(=O)CNc1ccco1 + O", "reaction_enthalpy_kj_per_mol": -36}
{"substituent": "carbamoyl", "molecule": "NC(=O)NCC(=O)O", "product": "CNC(=O)CNC(N)=O + O", "reaction_enthalpy_kj_per_mol": -35}
{"substituent": "propargyl", "molecule": "C#CCNCC(=O)O", "product": "C#CCNCC(=O)NC + O", "reaction_enthalpy_kj_per_mol": -35}
{"substituent": "acetyl", "molecule": "CC(=O)NCC(=O)O", "product": "CNC(=O)CNC(C)=O + O", "reaction_enthalpy_kj_per_mol": -35}
{"substituent": "propynyl", "molecule": "CC#CNCC(=O)O", "product": "CC#CNCC(=O)NC + O", "reaction_enthalpy_kj_per_mol": -34}
{"substituent": "bromo", "molecule": "O=C(O)CNBr", "product": "CNC(=O)CNBr + O", "reaction_enthalpy_kj_per_mol": -34}
{"substituent": "dimethylphosphino", "molecule": "CP(C)NCC(=O)O", "product": "CNC(=O)CNP(C)C + O", "reaction_enthalpy_kj_per_mol": -34}
{"substituent": "tert-butyl", "molecule": "CC(C)(C)NCC(=O)O", "product": "CNC(=O)CNC(C)(C)C + O", "reaction_enthalpy_kj_per_mol": -33}
{"substituent": "4-pyridyl", "molecule": "O=C(O)CNc1ccncc1", "product": "CNC(=O)CNc1ccncc1 + O", "reaction_enthalpy_kj_per_mol": -33}
{"substituent": "nitro", "molecule": "O=C(O)CN[N+](=O)[O-]", "product": "CNC(=O)CN[N+](=O)[O-] + O", "reaction_enthalpy_kj_per_mol": -33}
{"substituent": "hydroxy", "molecule": "O=C(O)CNO", "product": "CNC(=O)CNO + O", "reaction_enthalpy_kj_per_mol": -33}
{"substituent": "trifluoromethoxy", "molecule": "O=C(O)CNOC(F)(F)F", "product": "CNC(=O)CNOC(F)(F)F + O", "reaction_enthalpy_kj_per_mol": -33}
{"substituent": "silyl", "molecule": "O=C(O)CN[SiH3]", "product": "CNC(=O)CN[SiH3] + O", "reaction_enthalpy_kj_per_mol": -32}
{"substituent": "methylthio", "molecule": "CSNCC(=O)O", "product": "CNC(=O)CNSC + O", "reaction_enthalpy_kj_per_mol": -32}
{"substituent": "H", "molecule": "NCC(=O)O (glycine)", "product": "CNC(=O)CN + O", "reaction_enthalpy_kj_per_mol": -32}
{"substituent": "dihydroxyboryl", "molecule": "O=C(O)CNB(O)O", "product": "CNC(=O)CNB(O)O + O", "reaction_enthalpy_kj_per_mol": -29}